Calculated molecules in contact (gas phase, best geometry found, against the relaxed molecules far apart, ±0.4 kJ/mol)

pair: energy gained on contact (kJ/mol); closest contact
- NCC([SiH3])=S with methane (C): 7.0; H···H 2.42 Å
- formaldehyde (C=O) with nitromethane (C[N+](=O)[O-]): 23.4; O···H 2.50 Å
- C[C@@H](Cl)C=O with ethanol (CCO): 27.1; O···H 1.98 Å
- C=CC[C@@H]1C=N1 with hydrogen fluoride (F): 40.1; N···H 1.77 Å

17
NCC([SiH3])=S and C, energy gained on contact 7.0 kJ/mol
N -0.14 -1.10 1.76
C -0.84 -0.17 0.92
C -0.19 1.17 0.62
Si -1.09 2.41 -0.48
S 1.27 1.59 1.18
H 0.02 -0.69 2.67
H 0.78 -1.27 1.38
H -1.83 0.04 1.35
H -1.05 -0.64 -0.05
H -2.45 1.92 -0.80
H -1.17 3.70 0.22
H -0.32 2.56 -1.74
C 1.40 -1.90 -1.41
H 2.39 -2.34 -1.29
H 1.45 -0.85 -1.14
H 1.08 -2.01 -2.44
H 0.70 -2.42 -0.75

11
C=O and C[N+](=O)[O-], energy gained on contact 23.4 kJ/mol
C 1.68 -1.50 0.17
O 1.31 -0.95 -0.84
H 1.19 -1.31 1.13
H 2.52 -2.22 0.16
C -1.13 1.14 -0.66
N -0.76 0.52 0.63
O -1.30 -0.54 0.93
O 0.10 1.07 1.30
H -2.16 0.87 -0.86
H -0.46 0.71 -1.40
H -0.98 2.21 -0.57

19
C[C@@H](Cl)C=O and CCO, energy gained on contact 27.1 kJ/mol
C -1.52 1.41 -1.17
C -1.73 1.32 0.33
Cl -2.98 2.48 0.86
C -2.21 -0.05 0.71
O -1.49 -0.91 1.17
H -1.25 2.43 -1.45
H -2.43 1.14 -1.70
H -0.71 0.74 -1.46
H -0.81 1.56 0.86
H -3.27 -0.25 0.51
C 2.23 -1.77 -0.45
C 2.33 -0.64 0.55
O 1.13 0.13 0.61
H 3.17 -2.32 -0.51
H 2.00 -1.38 -1.44
H 1.44 -2.47 -0.18
H 3.11 0.05 0.27
H 2.57 -1.04 1.54
H 0.42 -0.43 0.95